## Enthalpies of isomers, calculated (gas phase, 298.15 K, ±0.9 kJ/mol)

### C11H10O

isomer,enthalpy above the lowest of these (kJ/mol)
C#CC/C=C/Oc1ccccc1,0.3
C#CC/C=C\Oc1ccccc1,0.0

### C4H9NO2Si

isomer,enthalpy above the lowest of these (kJ/mol)
O=C1N[C@H]([SiH3])[C@H]1CO,0.0
O=C1N[C@H]([SiH3])[C@@H]1CO,1.6

### C11H13NO

isomer,enthalpy above the lowest of these (kJ/mol)
NCC/C=C/c1cccc(C=O)c1,0.0
NCC/C=C\c1cccc(C=O)c1,5.5